# Isomers (computed, gas phase, 298.15 K)

## C6H10O2Si (±0.8 kJ/mol)

{"isomer": "C=C([SiH3])/C=C/CC(=O)O", "enthalpy_above_the_lowest_of_these_kj_per_mol": 0}
{"isomer": "C=C([SiH3])/C=C\\CC(=O)O", "enthalpy_above_the_lowest_of_these_kj_per_mol": 13}

## C11H13NO (±2 kJ/mol)

{"isomer": "O=CN1CC[C@H](c2ccccc2)C1", "enthalpy_above_the_lowest_of_these_kj_per_mol": 0}
{"isomer": "CCCOCc1ccc(C#N)cc1", "enthalpy_above_the_lowest_of_these_kj_per_mol": 74}
{"isomer": "C#CCCOCc1ccc(N)cc1", "enthalpy_above_the_lowest_of_these_kj_per_mol": 219}

## C7H12O2 (±0.8 kJ/mol)

{"isomer": "CO/C=C/[C@H](O)C1CC1", "enthalpy_above_the_lowest_of_these_kj_per_mol": 0}
{"isomer": "CO/C=C\\[C@H](O)C1CC1", "enthalpy_above_the_lowest_of_these_kj_per_mol": 8}

## C5H8O3S (±1.7 kJ/mol)

{"isomer": "C=C[C@H](O)OC(=O)CS", "enthalpy_above_the_lowest_of_these_kj_per_mol": 0}
{"isomer": "C=C[C@H](C(=O)O)[S@@](C)=O", "enthalpy_above_the_lowest_of_these_kj_per_mol": 36}
{"isomer": "CS[C@H]1O[C@@H]1OC(C)=O", "enthalpy_above_the_lowest_of_these_kj_per_mol": 59}